Binding of pairs of molecules (calculated, isolated molecules, best geometry found, against the relaxed molecules far apart, ±0.4 kJ/mol):

pair: interaction energy (kJ/mol)
- NC[C@@H](O)N=O with N-methylacetamide (CNC(C)=O): -27.9
- CCCOC with aniline (Nc1ccccc1): -26.5
- chloride ([Cl-]) with hydrogen fluoride (F): -98.6
- OC=O with uracil (O=c1cc[nH]c(=O)[nH]1): -72.8
- water (O) with 2-pyridone (O=c1cccc[nH]1): -49.0
- C1=N[C@@H]1C1CC1 with ammonia (N): -16.6
- [SiH3]c1ccon1 with fluoromethane (CF): -15.8
- C=CCC(=O)O with furan (c1ccoc1): -28.3
- C=NCOC with hydrogen sulfide (S): -17.1
- c1cnc[nH]1 with methyl formate (COC=O): -28.5
- C[C@@H](O)C(O)O with benzene (c1ccccc1): -10.1
- CO[C@@H](O)S with hydrogen cyanide (C#N): -17.6

24
NC[C@@H](O)N=O and CNC(C)=O, interaction energy -27.9 kJ/mol
N -1.428 0.551 -1.834
C -0.360 1.535 -1.824
C 1.005 0.867 -2.003
O 2.016 1.801 -2.128
N 1.198 -0.048 -0.849
O 2.193 0.205 -0.206
H -2.274 0.961 -2.199
H -1.621 0.257 -0.884
H -0.319 2.140 -0.912
H -0.465 2.216 -2.667
H 0.956 0.190 -2.862
H 2.635 1.626 -1.403
C -0.986 -2.388 0.532
N -0.256 -1.685 1.567
C -0.442 -0.365 1.772
C 0.450 0.287 2.795
O -1.298 0.271 1.167
H -0.710 -2.023 -0.456
H -0.760 -3.448 0.607
H -2.054 -2.241 0.672
H 0.539 -2.124 1.990
H -0.174 0.720 3.574
H 0.992 1.096 2.310
H 1.163 -0.401 3.243

3
[Cl-] and F, interaction energy -98.6 kJ/mol
Cl -0.202 0.444 1.523
F 0.164 -0.356 -1.221
H 0.038 -0.087 -0.302